## Calculated reaction enthalpies from bond strengths (isolated molecules, 298.15 K, bond dissociation enthalpies in kJ/mol, machine-learned potential, ±2 kJ/mol)

COc1ccccc1N + bromine (BrBr) → hydrogen bromide (Br) + COc1cc(Br)ccc1N: ΔH -46 kJ/mol
  broken: H-C in COc1ccccc1N 474, Br-Br in bromine (BrBr) 192
  formed: H-Br in hydrogen bromide (Br) 365, C-Br in COc1cc(Br)ccc1N 347

CC(=O)CCCCS + chlorine (ClCl) → CC(=O)CCCCl + SCCl: ΔH -87 kJ/mol
  broken: C-C in CC(=O)CCCCS 349, Cl-Cl in chlorine (ClCl) 242
  formed: C-Cl in CC(=O)CCCCl 360, C-Cl in SCCl 318